# Proton affinities (computed, isolated molecules, 298.15 K, ±2 kJ/mol)

## CC(=O)Nc1cc(-c2ccccc2)ccn1

ion formed: atom, proton affinity (kJ/mol)
- CC(=O)Nc1cc(-c2ccccc2)cc[nH+]1: N, 977

## CC(=O)Nc1cc(C(=O)O)ccn1

- CC(=[OH+])Nc1cc(C(=O)O)ccn1: O, 873
- CC(=O)Nc1cc(C(O)=[OH+])ccn1: O, 816

## CC(=O)Nc1cc(C(C)(C)C)ccn1

- CC(=O)Nc1cc(C(C)(C)C)cc[nH+]1: N, 981
- CC(=[OH+])Nc1cc(C(C)(C)C)ccn1: O, 952

## CC(=O)Nc1cc(C(C)=O)ccn1

- CC(=O)c1ccnc(NC(C)=[OH+])c1: O, 925
- CC(=O)Nc1cc(C(C)=[OH+])ccn1: O, 837